**Geometry and vibrations (calculated, gas phase, Å, at the energy minimum)**

C[S@@](=O)c1ccc(C(C)(C)C)cc1, C11H16OS:

Frequencies (harmonic, cm-1): 36, 57, 70, 132, 151, 218, 227, 232, 258, 276, 299, 325, 335, 340, 366, 401, 411, 431, 458, 492, 562, 590, 641, 691, 744, 752, 842, 860, 864, 946, 950, 956, 962, 971, 977, 997, 1032, 1048, 1055, 1097, 1116, 1134, 1144, 1208, 1242, 1246, 1310, 1324, 1328, 1334, 1400, 1401, 1428, 1431, 1452, 1469, 1488, 1490, 1494, 1509, 1514, 1524, 1535, 1614, 1645, 3030, 3030, 3035, 3043, 3105, 3106, 3111, 3113, 3116, 3118, 3153, 3157, 3168, 3190, 3193, 3214
Zero-point energy: 644 kJ/mol
Entropy at 298.15 K (vibrations below 60 cm^-1 counted as 60): 485.0 J/(mol K)
Rotational constants (GHz): 1.871, 0.329, 0.311

29
C11H16OS
C -0.27 -2.46 3.78
S -0.49 -0.68 3.97
O 0.72 -0.18 4.66
C -0.31 -0.29 2.23
C 0.88 0.27 1.80
C 1.03 0.60 0.45
C 0.01 0.38 -0.47
C 0.14 0.73 -1.94
C 1.51 1.32 -2.28
C -0.93 1.76 -2.32
C -0.05 -0.54 -2.78
C -1.19 -0.17 0.01
C -1.36 -0.50 1.34
H -0.33 -2.89 4.78
H 0.71 -2.63 3.35
H -1.06 -2.86 3.15
H 1.67 0.45 2.52
H 1.96 1.04 0.13
H 1.69 2.25 -1.73
H 1.55 1.54 -3.34
H 2.31 0.62 -2.05
H -1.94 1.37 -2.15
H -0.85 2.01 -3.38
H -0.81 2.67 -1.74
H 0.03 -0.30 -3.84
H -1.03 -0.98 -2.62
H 0.70 -1.28 -2.53
H -2.01 -0.35 -0.68
H -2.30 -0.92 1.69

C[S@@](=O)c1ccc(CN)cc1, C8H11NOS:

Frequencies (harmonic, cm-1): 37, 55, 82, 152, 174, 225, 236, 260, 319, 340, 361, 410, 437, 473, 546, 636, 640, 692, 728, 803, 829, 858, 872, 951, 971, 979, 997, 999, 1035, 1070, 1094, 1120, 1128, 1179, 1191, 1236, 1293, 1322, 1328, 1349, 1418, 1441, 1452, 1469, 1513, 1531, 1620, 1647, 1661, 2999, 3044, 3058, 3154, 3157, 3169, 3174, 3200, 3206, 3504, 3594
Zero-point energy: 469 kJ/mol
Entropy at 298.15 K (vibrations below 60 cm^-1 counted as 60): 440.1 J/(mol K)
Rotational constants (GHz): 2.753, 0.467, 0.429

22
C8H11NOS
C 2.34 0.11 -2.77
S 0.65 -0.41 -3.12
O 0.71 -1.86 -3.42
C 0.05 -0.24 -1.44
C -0.21 1.01 -0.90
C -0.68 1.11 0.40
C -0.91 -0.04 1.16
C -1.46 0.08 2.55
N -0.84 1.18 3.28
C -0.66 -1.28 0.59
C -0.18 -1.40 -0.71
H 2.75 -0.57 -2.03
H 2.88 0.05 -3.71
H 2.33 1.13 -2.40
H -0.05 1.91 -1.50
H -0.87 2.08 0.84
H -1.36 -0.90 3.05
H -2.53 0.29 2.50
H -1.28 1.30 4.18
H 0.14 0.97 3.46
H -0.83 -2.18 1.18
H 0.02 -2.36 -1.17

C[S@@](=O)c1ccc(Cc2ccccc2)cc1, C14H14OS:

Frequencies (harmonic, cm-1): 8, 14, 39, 52, 95, 149, 193, 204, 230, 276, 316, 331, 349, 388, 409, 410, 463, 484, 515, 595, 627, 641, 656, 693, 710, 729, 758, 807, 836, 851, 859, 866, 921, 946, 951, 970, 977, 988, 995, 1006, 1019, 1035, 1050, 1094, 1100, 1118, 1128, 1172, 1193, 1197, 1200, 1223, 1231, 1301, 1324, 1329, 1339, 1353, 1368, 1434, 1452, 1469, 1482, 1491, 1530, 1533, 1619, 1634, 1646, 1655, 3039, 3043, 3082, 3153, 3157, 3167, 3170, 3170, 3176, 3184, 3186, 3195, 3199, 3207
Zero-point energy: 635 kJ/mol
Entropy at 298.15 K (vibrations below 60 cm^-1 counted as 60): 507.6 J/(mol K)
Rotational constants (GHz): 1.280, 0.200, 0.191

30
C14H14OS
C -3.09 2.45 2.36
S -2.75 1.03 3.41
O -4.01 0.24 3.46
C -1.66 0.20 2.26
C -2.15 -0.90 1.57
C -1.30 -1.57 0.68
C 0.02 -1.16 0.50
C 0.93 -1.89 -0.44
C 1.56 -0.99 -1.47
C 2.95 -0.86 -1.57
C 3.52 -0.03 -2.52
C 2.72 0.69 -3.39
C 1.33 0.57 -3.30
C 0.76 -0.26 -2.35
C 0.49 -0.06 1.23
C -0.34 0.61 2.11
H -3.53 2.08 1.43
H -2.16 2.98 2.17
H -3.79 3.08 2.90
H -3.17 -1.21 1.73
H -1.68 -2.42 0.14
H 1.72 -2.39 0.13
H 0.37 -2.68 -0.94
H 3.58 -1.43 -0.89
H 4.60 0.06 -2.58
H 3.16 1.34 -4.14
H 0.70 1.13 -3.98
H -0.32 -0.34 -2.28
H 1.51 0.27 1.09
H 0.04 1.45 2.68